Enthalpies of homolysis (computed, isolated molecules, 298.15 K, some bonds left out, ±0.5 kcal/mol)

**C=C(C)C(Br)CC**

bond: radicals formed; enthalpy of homolysis (kcal/mol)
- C-H: [CH]=C(C)C(Br)CC + [H]; 112.3
- C-H: [CH2]CC(Br)C(=C)C + [H]; 101.6
- C-C: C=[C]C(Br)CC + [CH3]; 98.5
- C-C: C=[C]C + CC[CH]Br; 98.1
- C-H: C=C(C)C(Br)[CH]C + [H]; 96.7
- C-H: [CH2]C(=C)C(Br)CC + [H]; 89.8
- C-C: [CH2]C(Br)C(=C)C + [CH3]; 87.9
- C-H: C=C(C)[C](Br)CC + [H]; 86.8
- C-C: C=C(C)[CH]Br + [CH2]C; 77.0
- C-Br: C=C(C)[CH]CC + [Br]; 59.6

**C=C(C)CCC(Br)Cc1ccccc1**

- C-H: C=C(C)CCC(Br)Cc1cc[c]cc1 + [H]; 113.0
- C-H: C=C(C)CCC(Br)Cc1c[c]ccc1 + [H]; 112.7
- C-H: C=C(C)CCC(Br)Cc1[c]cccc1 + [H]; 112.6
- C-H: [CH]=C(C)CCC(Br)Cc1ccccc1 + [H]; 112.0
- C-C: [CH2]C(Br)CCC(=C)C + [c]1ccccc1; 101.9
- C-C: C=[C]CCC(Br)Cc1ccccc1 + [CH3]; 99.9
- C-C: C=[C]C + [CH2]CC(Br)Cc1ccccc1; 99.7
- C-H: C=C(C)CC[C](Br)Cc1ccccc1 + [H]; 97.4
- C-H: C=C(C)C[CH]C(Br)Cc1ccccc1 + [H]; 95.8
- C-C: [CH2]CC(=C)C + Br[CH]Cc1ccccc1; 91.4
- C-H: [CH2]C(=C)CCC(Br)Cc1ccccc1 + [H]; 88.9
- C-H: C=C(C)CCC(Br)[CH]c1ccccc1 + [H]; 87.7
- C-H: C=C(C)[CH]CC(Br)Cc1ccccc1 + [H]; 87.6
- C-C: C=C(C)CC[CH]Br + [CH2]c1ccccc1; 78.9
- C-C: [CH2]C(=C)C + [CH2]C(Br)Cc1ccccc1; 76.2
- C-Br: C=C(C)CC[CH]Cc1ccccc1 + [Br]; 72.1

**C=C(C)CCC(Br)NC(C)=O**

- C-H: [CH]=C(C)CCC(Br)NC(C)=O + [H]; 112.3
- N-H: C=C(C)CCC(Br)[N]C(C)=O + [H]; 106.9
- C-C: C=[C]CCC(Br)NC(C)=O + [CH3]; 99.3
- C-C: C=[C]C + [CH2]CC(Br)NC(C)=O; 98.4
- C-H: [CH2]C(=O)NC(Br)CCC(=C)C + [H]; 98.3
- C-N: C=C(C)CC[CH]Br + CC([NH])=O; 96.2
- C-H: C=C(C)CC[C](Br)NC(C)=O + [H]; 96.1
- C-N: C=C(C)CCC([NH])Br + C[C]=O; 95.3
- C-C: C=C(C)CCC(Br)N[C]=O + [CH3]; 89.4
- C-H: [CH2]C(=C)CCC(Br)NC(C)=O + [H]; 88.4
- C-C: [CH2]CC(=C)C + CC(=O)N[CH]Br; 87.8
- C-H: C=C(C)[CH]CC(Br)NC(C)=O + [H]; 85.8
- C-Br: C=C(C)CC[CH]NC(C)=O + [Br]; 65.7

**C=C(C)CCC(Br)c1ccccc1**

- C-H: C=C(C)CCC(Br)c1[c]cccc1 + [H]; 113.0
- C-H: C=C(C)CCC(Br)c1cc[c]cc1 + [H]; 113.0
- C-H: C=C(C)CCC(Br)c1c[c]ccc1 + [H]; 112.8
- C-H: [CH]=C(C)CCC(Br)c1ccccc1 + [H]; 112.0
- C-C: C=C(C)CC[CH]Br + [c]1ccccc1; 102.5
- C-C: C=[C]CCC(Br)c1ccccc1 + [CH3]; 99.5
- C-C: C=[C]C + [CH2]CC(Br)c1ccccc1; 99.5
- C-H: C=C(C)C[CH]C(Br)c1ccccc1 + [H]; 96.1
- C-H: [CH2]C(=C)CCC(Br)c1ccccc1 + [H]; 88.7
- C-H: C=C(C)CC[C](Br)c1ccccc1 + [H]; 88.6
- C-H: C=C(C)[CH]CC(Br)c1ccccc1 + [H]; 87.9
- C-C: [CH2]CC(=C)C + Br[CH]c1ccccc1; 79.5
- C-C: [CH2]C(=C)C + [CH2]C(Br)c1ccccc1; 75.6
- C-Br: C=C(C)CC[CH]c1ccccc1 + [Br]; 60.7

**C=CC(Br)CCC(C)C**

- C-H: [CH]=CC(Br)CCC(C)C + [H]; 111.6
- C-H: C=[C]C(Br)CCC(C)C + [H]; 107.0
- C-H: [CH2]C(C)CCC(Br)C=C + [H]; 101.9
- C-C: [CH]=C + CC(C)CC[CH]Br; 99.7
- C-H: C=CC(Br)C[CH]C(C)C + [H]; 99.4
- C-H: C=CC(Br)CC[C](C)C + [H]; 96.5
- C-H: C=CC(Br)[CH]CC(C)C + [H]; 95.4
- C-C: C=CC(Br)CC[CH]C + [CH3]; 88.2
- C-C: [CH2]CC(Br)C=C + C[CH]C; 87.6
- C-C: [CH2]C(Br)C=C + [CH2]C(C)C; 87.3
- C-H: C=C[C](Br)CCC(C)C + [H]; 84.6
- C-C: C=C[CH]Br + [CH2]CC(C)C; 76.1
- C-Br: C=C[CH]CCC(C)C + [Br]; 57.4

**C=CC(Br)CCS(C)(=O)=O**

- C-H: [CH]=CC(Br)CCS(C)(=O)=O + [H]; 112.1
- C-H: C=[C]C(Br)CCS(C)(=O)=O + [H]; 107.4
- C-H: [CH2]S(=O)(=O)CCC(Br)C=C + [H]; 104.7
- C-C: [CH]=C + CS(=O)(=O)CC[CH]Br; 100.5
- C-H: C=CC(Br)C[CH]S(C)(=O)=O + [H]; 100.1
- C-H: C=CC(Br)[CH]CS(C)(=O)=O + [H]; 96.3
- C-C: [CH2]C(Br)C=C + [CH2]S(C)(=O)=O; 90.9
- C-H: C=C[C](Br)CCS(C)(=O)=O + [H]; 85.6
- C-C: C=C[CH]Br + [CH2]CS(C)(=O)=O; 75.3
- C-S: [CH2]CC(Br)C=C + C[S](=O)=O; 72.4
- C-S: C=CC(Br)CC[S](=O)=O + [CH3]; 72.0
- C-Br: C=C[CH]CCS(C)(=O)=O + [Br]; 57.3